Enthalpies of isomers (calculated, gas phase, 298.15 K, from a machine-learned potential, ±0.02 eV):

C7H15NO2Si:

isomer: relative enthalpy (eV)
CCC(=O)O/N=C\[Si](C)(C)C: 0.000
CC(C)(C)CC(=O)O/N=C\[SiH3]: 1.270

C7H8BrN:

Cc1cc(N)cc(Br)c1: 0.000
CCc1ncccc1Br: 0.292
NCc1cccc(Br)c1: 0.354
NCc1ccc(Br)cc1: 0.359
CNc1cccc(Br)c1: 0.405
C=C(C)c1ccc(Br)[nH]1: 0.895
C=CCc1ccc(Br)[nH]1: 1.151
Brc1ccc(C2CC2)[nH]1: 1.421